Calculated bonds broken and formed (isolated molecules, 298.15 K, bond dissociation enthalpies in kcal/mol, machine-learned potential, ±0.5 kcal/mol):

C=C(C)C1CC1 + ClCl → CC(=CCl)C1CC1 + Cl: ΔH -29.5 kcal/mol
  broken: C-H in C=C(C)C1CC1 112.0, Cl-Cl in ClCl 57.8
  formed: C-Cl in CC(=CCl)C1CC1 96.3, H-Cl in Cl 103.0

O=Cc1ccc(S)[nH]1 + ClCl → Cl + O=Cc1[nH]c(S)cc1Cl: ΔH -26.3 kcal/mol
  broken: H-C in O=Cc1ccc(S)[nH]1 119.6, Cl-Cl in ClCl 57.8
  formed: H-Cl in Cl 103.0, C-Cl in O=Cc1[nH]c(S)cc1Cl 100.7

CSN1CCOC(S)C1 + C → CS + CSN1CCOCC1: ΔH 6.9 kcal/mol
  broken: S-C in CSN1CCOC(S)C1 74.0, C-H in C 104.7
  formed: S-C in CS 74.4, C-H in CSN1CCOCC1 97.4

C#CCC=COC(C)=O + O → C#CCO + C=COC(C)=O: ΔH 15.5 kcal/mol
  broken: C-C in C#CCC=COC(C)=O 91.6, O-H in O 118.6
  formed: C-O in C#CCO 80.6, C-H in C=COC(C)=O 114.1

C=CCN=CC[N+](=O)[O-] + C → C[N+](=O)[O-] + C=CCN=CC: ΔH 1.0 kcal/mol
  broken: N-C in C=CCN=CC[N+](=O)[O-] 47.9, C-H in C 104.7
  formed: N-C in C[N+](=O)[O-] 60.5, C-H in C=CCN=CC 91.1

CC(=O)C1CN1C(=O)O + [H][H] → CC(=O)C1CN1 + O=CO: ΔH -3.4 kcal/mol
  broken: N-C in CC(=O)C1CN1C(=O)O 87.9, H-H in [H][H] 104.1
  formed: N-H in CC(=O)C1CN1 97.0, C-H in O=CO 98.4